# Bond lengths and angles (calculated, gas phase, atoms numbered as in the SMILES, hydrogens last)

## FC(F)(F)O/C=C/COC(F)(F)F

bond	length (Å)
F1-C2	1.315
C2-F3	1.333
C2-F4	1.334
C2-O5	1.351
O5-C6	1.380
C6=C7	1.325
C7-C8	1.484
C8-O9	1.444
O9-C10	1.338
C10-F11	1.339
C10-F12	1.319
C10-F13	1.339

angle	value (degrees)
F1-C2-F3	109.0
F1-C2-F4	108.9
F1-C2-O5	108.0
F3-C2-F4	107.0
F3-C2-O5	112.0
F4-C2-O5	111.9
C2-O5-C6	115.4
O5-C6-C7	120.0
C6-C7-C8	120.6
C7-C8-O9	107.4
C8-O9-C10	114.7
O9-C10-F11	112.6
O9-C10-F12	108.5
O9-C10-F13	112.5

## C#Cc1sc(OCSc2nnsn2)nc1C

bond	length (Å)
C1#C2	1.208
C2-C3	1.413
C3:S4	1.741
S4:C5	1.724
C5-O6	1.339
O6-C7	1.422
C7-S8	1.800
S8-C9	1.745
C9:N10	1.377
N10:N11	1.291
N11:S12	1.655
S12:N13	1.621
C5:N14	1.293
N14:C15	1.381
C15-C16	1.488
C15:C3	1.368
N13:C9	1.316

angle	value (degrees)
C1-C2-C3	179.4
C2-C3-S4	121.5
C2-C3-C15	128.3
S4-C3-C15	110.2
C3-S4-C5	87.8
S4-C5-O6	117.9
S4-C5-N14	116.9
O6-C5-N14	125.2
C5-O6-C7	114.5
O6-C7-S8	113.3
C7-S8-C9	99.1
S8-C9-N10	116.9
S8-C9-N13	125.7
N10-C9-N13	117.4

## CCN(c1occc1F)[C@H](OC(F)(F)F)c1ccc(C(F)(F)F)[nH]1

bond	length (Å)
C1-C2	1.515
C2-N3	1.471
N3-C4	1.392
C4:O5	1.369
O5:C6	1.354
C6:C7	1.356
C7:C8	1.421
C8-F9	1.328
N3-C10	1.416
C10-O11	1.478
O11-C12	1.336
C12-F13	1.338
C12-F14	1.343
C12-F15	1.320
C10-C16	1.493
C16:C17	1.376
C17:C18	1.417
C18:C19	1.373
C19-C20	1.481
C20-F21	1.343
C20-F22	1.331
C20-F23	1.343
C19:N24	1.365
C8:C4	1.358
N24:C16	1.364

angle	value (degrees)
C1-C2-N3	111.0
C2-N3-C4	115.2
C2-N3-C10	116.3
C4-N3-C10	116.6
N3-C4-O5	117.6
N3-C4-C8	134.2
O5-C4-C8	108.1
C4-O5-C6	107.3
O5-C6-C7	111.4
C6-C7-C8	104.4
C7-C8-F9	125.4
C7-C8-C4	108.7
F9-C8-C4	125.9
N3-C10-O11	112.3

## c1cc2cc3cnncc3c(OC3CCCCCC3)c2cn1

bond	length (Å)
C1:C2	1.363
C2:C3	1.422
C3:C4	1.398
C4:C5	1.388
C5:C6	1.431
C6:N7	1.300
N7:N8	1.383
N8:C9	1.302
C9:C10	1.429
C10:C11	1.398
C11-O12	1.359
O12-C13	1.456
C13-C14	1.521
C14-C15	1.529
C15-C16	1.528
C16-C17	1.525
C17-C18	1.529
C18-C19	1.530
C11:C20	1.405
C20:C21	1.429
C21:N22	1.306
N22:C1	1.370
C20:C3	1.425
C10:C5	1.415
C19-C13	1.519

angle	value (degrees)
C2-C1-N22	124.1
C1-C2-C3	119.7
C2-C3-C4	123.2
C2-C3-C20	116.8
C4-C3-C20	120.1
C3-C4-C5	119.3
C4-C5-C6	123.4
C4-C5-C10	121.2
C6-C5-C10	115.4
C5-C6-N7	125.2
C6-N7-N8	119.3
N7-N8-C9	119.2
N8-C9-C10	124.9
C9-C10-C11	124.1

## CC(=O)[C@H](O)C(=O)OCBr

bond	length (Å)
C1-C2	1.496
C2=O3	1.209
C2-C4	1.538
C4-O5	1.386
C4-C6	1.519
C6=O7	1.200
C6-O8	1.351
O8-C9	1.401
C9-Br10	1.944

angle	value (degrees)
C1-C2-O3	124.0
C1-C2-C4	118.4
O3-C2-C4	117.5
C2-C4-O5	110.5
C2-C4-C6	108.1
O5-C4-C6	113.3
C4-C6-O7	124.1
C4-C6-O8	111.4
O7-C6-O8	124.3
C6-O8-C9	115.0
O8-C9-Br10	110.9

## CC/C=C/C(=O)CCN

bond	length (Å)
C1-C2	1.519
C2-C3	1.497
C3=C4	1.338
C4-C5	1.477
C5=O6	1.219
C5-C7	1.515
C7-C8	1.517
C8-N9	1.461

angle	value (degrees)
C1-C2-C3	115.3
C2-C3-C4	125.7
C3-C4-C5	124.3
C4-C5-O6	119.4
C4-C5-C7	119.5
O6-C5-C7	121.1
C5-C7-C8	112.6
C7-C8-N9	110.2